Computed isomers of C8H10OS2 (gas phase, 298.15 K, ±0.5 kcal/mol)

| isomer | enthalpy above the lowest of these (kcal/mol) |
| --- | --- |
| C[S@](=O)c1ccc(C2CC2)s1 | 36.2 |
| CS[C@H](O)/C=C/c1cccs1 | 9.9 |
| CSCC(=O)Cc1cccs1 | 0.0 |